Relaxed molecules, calculated positions (Å). Atoms in the order of the SMILES, hydrogens last

17
C7H8O2
C -0.196 1.461 0.857
C -0.629 0.252 0.681
C -1.689 -0.742 0.633
C -1.399 -2.128 1.011
O -1.528 -1.765 -0.359
C 0.858 0.426 0.566
C 1.532 0.362 -0.763
C 1.174 1.257 -1.857
O 2.377 1.471 -1.113
H -0.376 2.491 1.094
H -2.703 -0.378 0.735
H -0.394 -2.382 1.323
H -2.200 -2.742 1.403
H 1.486 0.085 1.387
H 1.966 -0.599 -1.022
H 0.402 1.998 -1.695
H 1.317 0.934 -2.879

Bonds of each atom but hydrogen, with their lengths:
C1: C2 1.296, C6 1.506, H10 1.072
C2: C1 1.296, C3 1.454, C6 1.502
C3: C2 1.454, C4 1.466, O5 1.434, H11 1.082
C4: C3 1.466, O5 1.423, H12 1.083, H13 1.083
O5: C3 1.434, C4 1.423
C6: C1 1.506, C2 1.502, C7 1.492, H14 1.088
C7: C6 1.492, C8 1.458, O9 1.437, H15 1.086
C8: C7 1.458, O9 1.431, H16 1.082, H17 1.081
O9: C7 1.437, C8 1.431

Double bond: C1=C2

SMILES: C1=C([C@@H]2CO2)[C@H]1[C@H]1CO1

---

25
C10H11N3O
N 1.414 2.347 1.380
C 1.003 1.270 1.277
C 0.466 -0.109 1.134
N -0.939 -0.196 1.474
C 0.693 -0.588 -0.313
C -0.084 0.206 -1.326
C 0.417 1.387 -1.867
C -0.359 2.094 -2.778
N -1.574 1.710 -3.178
C -2.046 0.576 -2.656
C -1.350 -0.201 -1.738
C 1.268 -1.005 2.064
C 0.696 -2.234 2.603
O 0.829 -1.053 3.413
H -1.479 0.444 0.907
H -1.066 0.053 2.447
H 1.760 -0.536 -0.535
H 0.383 -1.632 -0.341
H 1.392 1.759 -1.584
H 0.015 3.013 -3.209
H -3.030 0.272 -2.991
H -1.788 -1.112 -1.354
H 2.343 -0.930 1.941
H -0.323 -2.490 2.349
H 1.359 -3.044 2.878

Bonds of each atom but hydrogen, with their lengths:
N1: C2 1.157
C2: N1 1.157, C3 1.487
C3: C2 1.487, N4 1.448, C5 1.541, C12 1.520
N4: C3 1.448, H15 1.011, H16 1.012
C5: C3 1.541, C6 1.503, H17 1.091, H18 1.089
C6: C5 1.503, C7 1.392, C11 1.392
C7: C6 1.392, C8 1.390, H19 1.081
C8: C7 1.390, N9 1.336, H20 1.082
N9: C8 1.336, C10 1.335
C10: N9 1.335, C11 1.390, H21 1.083
C11: C6 1.392, C10 1.390, H22 1.081
C12: C3 1.520, C13 1.459, O14 1.419, H23 1.085
C13: C12 1.459, O14 1.438, H24 1.081, H25 1.082
O14: C12 1.419, C13 1.438

Triple bond: N1#C2
Aromatic bonds: C6:C7, C6:C11, C7:C8, C8:N9, N9:C10, C10:C11

SMILES: N#C[C@@](N)(Cc1ccncc1)[C@@H]1CO1